**Computed conformers (gas phase, atoms numbered as in the SMILES, hydrogens last, ±0.1 kcal/mol)**

NCC(CN)Oc1ccccc1

conformer: shape | energy above the lowest (kcal/mol)
- 1: H13-N1-C2-C3 -177°; N1-C2-C3-C4 179°; C2-C3-C4-N5 180°; C3-C4-N5-H20 61°; C2-C3-O6-C7 119° | 0.00
- 2: H13-N1-C2-C3 77°; N1-C2-C3-C4 76°; C2-C3-C4-N5 -176°; C3-C4-N5-H20 -52°; C2-C3-O6-C7 80° | 0.45
- 3: H13-N1-C2-C3 62°; N1-C2-C3-C4 175°; C2-C3-C4-N5 -74°; C3-C4-N5-H20 60°; C2-C3-O6-C7 159° | 0.73
- 4: H13-N1-C2-C3 -175°; N1-C2-C3-C4 -48°; C2-C3-C4-N5 -52°; C3-C4-N5-H20 -55°; C2-C3-O6-C7 80° | 0.78
- 5: H13-N1-C2-C3 56°; N1-C2-C3-C4 -179°; C2-C3-C4-N5 179°; C3-C4-N5-H20 64°; C2-C3-O6-C7 111° | 1.22

NCC(CN)c1ccc([N+](=O)[O-])cc1

- 1: H15-N1-C2-C3 -79°; N1-C2-C3-C4 46°; C2-C3-C4-N5 50°; C3-C4-N5-H22 65°; C2-C3-C6-C7 61° | 0.00
- 2: H15-N1-C2-C3 176°; N1-C2-C3-C4 -174°; C2-C3-C4-N5 174°; C3-C4-N5-H22 -176°; C2-C3-C6-C7 -118° | 0.04
- 3: H15-N1-C2-C3 -70°; N1-C2-C3-C4 -175°; C2-C3-C4-N5 62°; C3-C4-N5-H22 70°; C2-C3-C6-C7 63° | 0.34
- 4: H15-N1-C2-C3 173°; N1-C2-C3-C4 78°; C2-C3-C4-N5 -59°; C3-C4-N5-H22 179°; C2-C3-C6-C7 120°; hydrogen bond N1-H···N5 2.27 Å | 0.60
- 5: H15-N1-C2-C3 167°; N1-C2-C3-C4 -65°; C2-C3-C4-N5 -173°; C3-C4-N5-H22 176°; C2-C3-C6-C7 95° | 0.64

NC[C@@H](CO)[N+](=O)[O-]

- 1: H9-N1-C2-C3 163°; N1-C2-C3-C4 -50°; C2-C3-C4-O5 68°; C3-C4-O5-H16 -53°; C2-C3-N6-O7 -11°; hydrogen bond O5-H···N1 1.98 Å | 0.00
- 2: H9-N1-C2-C3 174°; N1-C2-C3-C4 -36°; C2-C3-C4-O5 -45°; C3-C4-O5-H16 72°; C2-C3-N6-O7 -32°; hydrogen bond O5-H···N1 2.18 Å | 1.03
- 3: H9-N1-C2-C3 160°; N1-C2-C3-C4 54°; C2-C3-C4-O5 43°; C3-C4-O5-H16 66°; C2-C3-N6-O7 -94°; hydrogen bond O5-H···O7 2.19 Å | 1.14
- 4: H9-N1-C2-C3 73°; N1-C2-C3-C4 -71°; C2-C3-C4-O5 52°; C3-C4-O5-H16 66°; C2-C3-N6-O7 -115°; hydrogen bond N1-H···O5 2.30 Å; hydrogen bond O5-H···O7 2.17 Å | 1.59
- 5: H9-N1-C2-C3 -160°; N1-C2-C3-C4 177°; C2-C3-C4-O5 -164°; C3-C4-O5-H16 -50°; C2-C3-N6-O7 169°; hydrogen bond O5-H···O7 2.11 Å | 2.16

NC[C@@H](COc1ccccc1)CC(=O)O

- 1: H16-N1-C2-C3 60°; N1-C2-C3-C4 -84°; C2-C3-C4-O5 62°; C3-C4-O5-C6 179°; C4-O5-C6-C7 -178°; hydrogen bond O15-H···N1 1.82 Å | 0.00
- 2: H16-N1-C2-C3 79°; N1-C2-C3-C4 -57°; C2-C3-C4-O5 -52°; C3-C4-O5-C6 178°; C4-O5-C6-C7 1°; hydrogen bond O15-H···N1 1.73 Å | 0.95
- 3: H16-N1-C2-C3 -80°; N1-C2-C3-C4 52°; C2-C3-C4-O5 57°; C3-C4-O5-C6 178°; C4-O5-C6-C7 -178° | 1.38
- 4: H16-N1-C2-C3 179°; N1-C2-C3-C4 -77°; C2-C3-C4-O5 -59°; C3-C4-O5-C6 179°; C4-O5-C6-C7 -178°; hydrogen bond O15-H···N1 1.86 Å | 1.79
- 5: H16-N1-C2-C3 -73°; N1-C2-C3-C4 176°; C2-C3-C4-O5 -174°; C3-C4-O5-C6 -180°; C4-O5-C6-C7 -179° | 1.94

NC[C@@H](COc1ccccc1)c1ccco1

- 1: H17-N1-C2-C3 66°; N1-C2-C3-C4 174°; C2-C3-C4-O5 -63°; C3-C4-O5-C6 180°; C4-O5-C6-C7 -1° | 0.00
- 2: H17-N1-C2-C3 70°; N1-C2-C3-C4 -52°; C2-C3-C4-O5 -54°; C3-C4-O5-C6 177°; C4-O5-C6-C7 2° | 0.51
- 3: H17-N1-C2-C3 -163°; N1-C2-C3-C4 64°; C2-C3-C4-O5 62°; C3-C4-O5-C6 -179°; C4-O5-C6-C7 -178° | 0.67
- 4: H17-N1-C2-C3 -59°; N1-C2-C3-C4 178°; C2-C3-C4-O5 -173°; C3-C4-O5-C6 -177°; C4-O5-C6-C7 -2° | 0.68
- 5: H17-N1-C2-C3 80°; N1-C2-C3-C4 -53°; C2-C3-C4-O5 -54°; C3-C4-O5-C6 179°; C4-O5-C6-C7 1° | 0.78

NC[C@@H](CS)OC(F)(F)F

- 1: H11-N1-C2-C3 -63°; N1-C2-C3-C4 -179°; C2-C3-C4-S5 -71°; C3-C4-S5-H18 76°; C2-C3-O6-C7 135° | 0.00
- 2: H11-N1-C2-C3 -56°; N1-C2-C3-C4 -61°; C2-C3-C4-S5 -172°; C3-C4-S5-H18 -63°; C2-C3-O6-C7 99° | 0.77
- 3: H11-N1-C2-C3 -68°; N1-C2-C3-C4 56°; C2-C3-C4-S5 54°; C3-C4-S5-H18 59°; C2-C3-O6-C7 130° | 0.84
- 4: H11-N1-C2-C3 65°; N1-C2-C3-C4 170°; C2-C3-C4-S5 58°; C3-C4-S5-H18 -78°; C2-C3-O6-C7 139° | 1.49
- 5: H11-N1-C2-C3 152°; N1-C2-C3-C4 64°; C2-C3-C4-S5 -177°; C3-C4-S5-H18 71°; C2-C3-O6-C7 102° | 1.84